**Bond dissociation enthalpies, computed (isolated molecules, 298.15 K, machine-learned potential, ±0.5 kcal/mol)**

N=C(CCN)c1ccc(N)cc1

{"bond": "C-H", "radicals_formed": "N=C(CCN)c1c[c]c(N)cc1 + [H]", "bond_dissociation_enthalpy_kcal_per_mol": 112.9}
{"bond": "C-H", "radicals_formed": "N=C(CCN)c1[c]cc(N)cc1 + [H]", "bond_dissociation_enthalpy_kcal_per_mol": 111.7}
{"bond": "C-N", "radicals_formed": "N=C(CCN)c1cc[c]cc1 + [NH2]", "bond_dissociation_enthalpy_kcal_per_mol": 105.1}
{"bond": "C-C", "radicals_formed": "N=[C]CCN + Nc1cc[c]cc1", "bond_dissociation_enthalpy_kcal_per_mol": 103.2}
{"bond": "N-H", "radicals_formed": "[NH]CCC(=N)c1ccc(N)cc1 + [H]", "bond_dissociation_enthalpy_kcal_per_mol": 100.5}
{"bond": "N-H", "radicals_formed": "[N]=C(CCN)c1ccc(N)cc1 + [H]", "bond_dissociation_enthalpy_kcal_per_mol": 91.7}
{"bond": "C-H", "radicals_formed": "N=C(C[CH]N)c1ccc(N)cc1 + [H]", "bond_dissociation_enthalpy_kcal_per_mol": 91.3}
{"bond": "C-H", "radicals_formed": "N=C([CH]CN)c1ccc(N)cc1 + [H]", "bond_dissociation_enthalpy_kcal_per_mol": 91.1}
{"bond": "N-H", "radicals_formed": "[NH]c1ccc(C(=N)CCN)cc1 + [H]", "bond_dissociation_enthalpy_kcal_per_mol": 90.7}
{"bond": "C-C", "radicals_formed": "N=[C]c1ccc(N)cc1 + [CH2]CN", "bond_dissociation_enthalpy_kcal_per_mol": 88.2}
{"bond": "C-N", "radicals_formed": "[CH2]CC(=N)c1ccc(N)cc1 + [NH2]", "bond_dissociation_enthalpy_kcal_per_mol": 86.5}
{"bond": "C-C", "radicals_formed": "[CH2]C(=N)c1ccc(N)cc1 + [CH2]N", "bond_dissociation_enthalpy_kcal_per_mol": 74.2}

N=C(CCO)C1CO1

{"bond": "O-H", "radicals_formed": "N=C(CC[O])C1CO1 + [H]", "bond_dissociation_enthalpy_kcal_per_mol": 108.4}
{"bond": "C-H", "radicals_formed": "N=C(CCO)C1[CH]O1 + [H]", "bond_dissociation_enthalpy_kcal_per_mol": 104.6}
{"bond": "C-H", "radicals_formed": "N=C(CCO)[C]1CO1 + [H]", "bond_dissociation_enthalpy_kcal_per_mol": 98.1}
{"bond": "C-O", "radicals_formed": "[CH2]CC(=N)C1CO1 + [OH]", "bond_dissociation_enthalpy_kcal_per_mol": 97.6}
{"bond": "C-C", "radicals_formed": "N=[C]CCO + [CH]1CO1", "bond_dissociation_enthalpy_kcal_per_mol": 95.7}
{"bond": "N-H", "radicals_formed": "[N]=C(CCO)C1CO1 + [H]", "bond_dissociation_enthalpy_kcal_per_mol": 95.3}
{"bond": "C-H", "radicals_formed": "N=C(C[CH]O)C1CO1 + [H]", "bond_dissociation_enthalpy_kcal_per_mol": 94.7}
{"bond": "C-C", "radicals_formed": "N=[C]C1CO1 + [CH2]CO", "bond_dissociation_enthalpy_kcal_per_mol": 94.4}
{"bond": "C-H", "radicals_formed": "N=C([CH]CO)C1CO1 + [H]", "bond_dissociation_enthalpy_kcal_per_mol": 91.2}
{"bond": "C-C", "radicals_formed": "[CH2]C(=N)C1CO1 + [CH2]O", "bond_dissociation_enthalpy_kcal_per_mol": 80.8}

N=C(CCl)C(=O)O

{"bond": "O-H", "radicals_formed": "N=C(CCl)C([O])=O + [H]", "bond_dissociation_enthalpy_kcal_per_mol": 114.5}
{"bond": "C-O", "radicals_formed": "N=C([C]=O)CCl + [OH]", "bond_dissociation_enthalpy_kcal_per_mol": 112.7}
{"bond": "N-H", "radicals_formed": "[N]=C(CCl)C(=O)O + [H]", "bond_dissociation_enthalpy_kcal_per_mol": 97.6}
{"bond": "C-C", "radicals_formed": "N=[C]CCl + O=[C]O", "bond_dissociation_enthalpy_kcal_per_mol": 92.6}
{"bond": "C-C", "radicals_formed": "N=[C]C(=O)O + [CH2]Cl", "bond_dissociation_enthalpy_kcal_per_mol": 90.8}
{"bond": "C-H", "radicals_formed": "N=C([CH]Cl)C(=O)O + [H]", "bond_dissociation_enthalpy_kcal_per_mol": 88.0}
{"bond": "C-Cl", "radicals_formed": "[CH2]C(=N)C(=O)O + [Cl]", "bond_dissociation_enthalpy_kcal_per_mol": 74.7}

N=C(CF)B(O)O

{"bond": "B-O", "radicals_formed": "N=C([B]O)CF + [OH]", "bond_dissociation_enthalpy_kcal_per_mol": 151.1}
{"bond": "O-H", "radicals_formed": "N=C(CF)B([O])O + [H]", "bond_dissociation_enthalpy_kcal_per_mol": 114.9}
{"bond": "C-B", "radicals_formed": "N=[C]CF + O[B]O", "bond_dissociation_enthalpy_kcal_per_mol": 101.2}
{"bond": "C-F", "radicals_formed": "[CH2]C(=N)B(O)O + [F]", "bond_dissociation_enthalpy_kcal_per_mol": 98.6}
{"bond": "C-H", "radicals_formed": "N=C([CH]F)B(O)O + [H]", "bond_dissociation_enthalpy_kcal_per_mol": 90.9}
{"bond": "N-H", "radicals_formed": "[N]=C(CF)B(O)O + [H]", "bond_dissociation_enthalpy_kcal_per_mol": 89.1}
{"bond": "C-C", "radicals_formed": "N=[C]B(O)O + [CH2]F", "bond_dissociation_enthalpy_kcal_per_mol": 84.4}

N=C(CF)CC1CCC1

{"bond": "C-F", "radicals_formed": "[CH2]C(=N)CC1CCC1 + [F]", "bond_dissociation_enthalpy_kcal_per_mol": 102.6}
{"bond": "C-H", "radicals_formed": "N=C(CF)CC1[CH]CC1 + [H]", "bond_dissociation_enthalpy_kcal_per_mol": 100.3}
{"bond": "C-H", "radicals_formed": "N=C(CF)CC1C[CH]C1 + [H]", "bond_dissociation_enthalpy_kcal_per_mol": 99.5}
{"bond": "C-H", "radicals_formed": "N=C(CF)C[C]1CCC1 + [H]", "bond_dissociation_enthalpy_kcal_per_mol": 97.9}
{"bond": "N-H", "radicals_formed": "[N]=C(CF)CC1CCC1 + [H]", "bond_dissociation_enthalpy_kcal_per_mol": 91.8}
{"bond": "C-H", "radicals_formed": "N=C([CH]C1CCC1)CF + [H]", "bond_dissociation_enthalpy_kcal_per_mol": 89.9}
{"bond": "C-H", "radicals_formed": "N=C([CH]F)CC1CCC1 + [H]", "bond_dissociation_enthalpy_kcal_per_mol": 89.7}
{"bond": "C-C", "radicals_formed": "N=[C]CF + [CH2]C1CCC1", "bond_dissociation_enthalpy_kcal_per_mol": 89.5}
{"bond": "C-C", "radicals_formed": "N=[C]CC1CCC1 + [CH2]F", "bond_dissociation_enthalpy_kcal_per_mol": 88.8}
{"bond": "C-C", "radicals_formed": "[CH2]C(=N)CF + [CH]1CCC1", "bond_dissociation_enthalpy_kcal_per_mol": 81.6}

N=C(CF)Cc1ccc(Cl)cc1

{"bond": "C-H", "radicals_formed": "N=C(CF)Cc1c[c]c(Cl)cc1 + [H]", "bond_dissociation_enthalpy_kcal_per_mol": 114.4}
{"bond": "C-H", "radicals_formed": "N=C(CF)Cc1[c]cc(Cl)cc1 + [H]", "bond_dissociation_enthalpy_kcal_per_mol": 112.8}
{"bond": "C-F", "radicals_formed": "[CH2]C(=N)Cc1ccc(Cl)cc1 + [F]", "bond_dissociation_enthalpy_kcal_per_mol": 103.0}
{"bond": "C-Cl", "radicals_formed": "N=C(CF)Cc1cc[c]cc1 + [Cl]", "bond_dissociation_enthalpy_kcal_per_mol": 97.0}
{"bond": "C-C", "radicals_formed": "[CH2]C(=N)CF + Clc1cc[c]cc1", "bond_dissociation_enthalpy_kcal_per_mol": 95.0}
{"bond": "N-H", "radicals_formed": "[N]=C(CF)Cc1ccc(Cl)cc1 + [H]", "bond_dissociation_enthalpy_kcal_per_mol": 92.1}
{"bond": "C-C", "radicals_formed": "N=[C]Cc1ccc(Cl)cc1 + [CH2]F", "bond_dissociation_enthalpy_kcal_per_mol": 90.6}
{"bond": "C-H", "radicals_formed": "N=C([CH]F)Cc1ccc(Cl)cc1 + [H]", "bond_dissociation_enthalpy_kcal_per_mol": 89.9}
{"bond": "C-H", "radicals_formed": "N=C([CH]c1ccc(Cl)cc1)CF + [H]", "bond_dissociation_enthalpy_kcal_per_mol": 86.2}
{"bond": "C-C", "radicals_formed": "N=[C]CF + [CH2]c1ccc(Cl)cc1", "bond_dissociation_enthalpy_kcal_per_mol": 78.3}